Calculated positions (Å), relaxed molecules. Atoms in the order of the SMILES, hydrogens last

C=C(/C=C/C1CC1)P(C)C:

25
C=C(/C=C/C1CC1)P(C)C
C -2.32 1.09 -0.54
C -1.22 0.64 0.09
C 0.09 0.82 -0.54
C 1.28 0.62 0.04
C 2.59 0.79 -0.63
C 2.73 0.76 -2.12
C 3.23 -0.40 -1.31
P -1.25 -0.13 1.76
C -3.05 -0.31 2.04
C -0.86 -1.86 1.29
H -3.31 1.00 -0.12
H -2.23 1.58 -1.50
H 0.06 1.17 -1.57
H 1.32 0.31 1.08
H 3.28 1.43 -0.10
H 3.45 1.43 -2.57
H 1.84 0.61 -2.71
H 2.66 -1.31 -1.35
H 4.30 -0.53 -1.21
H -3.51 0.66 2.21
H -3.56 -0.81 1.21
H -3.18 -0.91 2.94
H 0.17 -1.93 0.94
H -0.97 -2.50 2.17
H -1.53 -2.22 0.50

Angles: C1–C2–C3 119°, C1–C2–P8 124°, C3–C2–P8 117°, C2–C3–C4 126°, C3–C4–C5 125°, C4–C5–C6 122°, C4–C5–C7 119°, C6–C5–C7 60°, C5–C6–C7 61°, C5–C7–C6 60°, C2–P8–C9 101°, C2–P8–C10 99°, C9–P8–C10 99°

C=C[C@@H](NC(C)=O)O/C=C\C(F)F:

24
C=C[C@@H](NC(C)=O)O/C=C\C(F)F
C -2.94 1.23 0.04
C -2.44 0.05 0.42
C -0.99 -0.23 0.65
N -0.56 -1.33 -0.16
C 0.34 -2.26 0.28
C 0.74 -3.31 -0.73
O 0.79 -2.24 1.41
O -0.25 0.95 0.36
C 1.05 0.93 0.78
C 1.94 1.81 0.33
C 1.62 2.84 -0.68
F 2.49 2.75 -1.73
F 1.80 4.09 -0.16
H -4.00 1.35 -0.11
H -2.29 2.08 -0.13
H -3.09 -0.80 0.59
H -0.80 -0.52 1.69
H -0.85 -1.35 -1.12
H 1.80 -3.19 -0.95
H 0.60 -4.29 -0.28
H 0.17 -3.25 -1.65
H 1.30 0.16 1.50
H 2.95 1.78 0.72
H 0.61 2.78 -1.06

Angles: C1–C2–C3 125°, C2–C3–N4 110°, C2–C3–O8 109°, N4–C3–O8 111°, C3–N4–C5 123°, N4–C5–C6 116°, N4–C5–O7 122°, C6–C5–O7 122°, C3–O8–C9 115°, O8–C9–C10 122°, C9–C10–C11 123°, C10–C11–F12 110°, C10–C11–F13 110°, F12–C11–F13 106°

CS(=O)(=O)[C@@H]1NC(=O)[C@@H]1F:

16
CS(=O)(=O)[C@@H]1NC(=O)[C@@H]1F
C -1.55 -0.99 -0.53
S 0.09 -0.97 -1.18
O 0.08 -0.46 -2.51
O 0.69 -2.24 -0.89
C 1.01 0.20 -0.17
N 1.01 -0.11 1.24
C 0.33 1.02 1.64
O -0.10 1.40 2.69
C 0.39 1.57 0.19
F -0.81 1.89 -0.38
H -2.05 -0.06 -0.77
H -1.51 -1.16 0.54
H -2.03 -1.83 -1.03
H 1.99 0.23 -0.66
H 1.38 -0.90 1.74
H 1.08 2.40 0.07

Angles: C1–S2–O3 110°, C1–S2–O4 108°, C1–S2–C5 106°, O3–S2–O4 121°, O3–S2–C5 107°, O4–S2–C5 104°, S2–C5–N6 114°, S2–C5–C9 120°, N6–C5–C9 88°, C5–N6–C7 96°, N6–C7–O8 134°, N6–C7–C9 90°, O8–C7–C9 136°, C5–C9–C7 85°, C5–C9–F10 118°, C7–C9–F10 116°

O=C1NC(=O)[C@@H](C(F)F)[C@@H]1CO:

19
O=C1NC(=O)[C@@H](C(F)F)[C@@H]1CO
O 1.84 1.76 1.17
C 1.27 1.03 0.40
N 1.52 0.96 -0.96
C 0.71 0.08 -1.65
O 0.77 -0.16 -2.83
C -0.26 -0.52 -0.64
C -0.25 -2.02 -0.74
F 0.98 -2.50 -0.39
F -1.14 -2.54 0.14
C 0.17 0.03 0.72
C -0.93 0.70 1.51
O -1.52 1.66 0.64
H 2.23 1.51 -1.42
H -1.26 -0.17 -0.91
H -0.48 -2.39 -1.74
H 0.62 -0.75 1.34
H -0.50 1.17 2.39
H -1.67 -0.05 1.82
H -2.10 2.22 1.15

Angles: O1–C2–N3 125°, O1–C2–C10 127°, N3–C2–C10 108°, C2–N3–C4 115°, N3–C4–O5 126°, N3–C4–C6 107°, O5–C4–C6 127°, C4–C6–C7 110°, C4–C6–C10 106°, C7–C6–C10 115°, C6–C7–F8 110°, C6–C7–F9 110°, F8–C7–F9 107°, C2–C10–C6 105°, C2–C10–C11 110°, C6–C10–C11 115°, C10–C11–O12 106°

CC#CBr:

7
CC#CBr
C -0.82 -0.63 -0.24
C 0.30 0.24 0.09
C 1.24 0.96 0.36
Br 2.63 2.02 0.76
H -0.52 -1.38 -0.97
H -1.18 -1.14 0.66
H -1.65 -0.06 -0.65

Angles: C1–C2–C3 180°, C2–C3–Br4 180°

C[Si](C)(C)/C(O)=C\C(=O)C[N+](=O)[O-]:

26
C[Si](C)(C)/C(O)=C\C(=O)C[N+](=O)[O-]
C -1.03 1.65 -1.29
Si -1.44 0.31 -0.07
C -1.37 0.83 1.72
C -3.20 -0.25 -0.43
C -0.43 -1.29 -0.39
O -1.13 -2.39 -0.76
C 0.91 -1.45 -0.29
C 1.78 -0.35 0.10
O 1.40 0.77 0.36
C 3.26 -0.70 0.15
N 4.04 0.48 0.57
O 4.43 1.23 -0.30
O 4.19 0.64 1.77
H -0.06 2.10 -1.09
H -1.03 1.26 -2.31
H -1.79 2.43 -1.24
H -1.68 0.00 2.36
H -2.07 1.65 1.88
H -0.38 1.15 2.01
H -3.35 -0.57 -1.46
H -3.87 0.60 -0.27
H -3.55 -1.03 0.25
H -2.06 -2.17 -0.80
H 1.35 -2.42 -0.50
H 3.61 -0.99 -0.84
H 3.44 -1.50 0.87

Angles: C1–Si2–C3 115°, C1–Si2–C4 107°, C1–Si2–C5 112°, C3–Si2–C4 108°, C3–Si2–C5 112°, C4–Si2–C5 102°, Si2–C5–O6 117°, Si2–C5–C7 127°, O6–C5–C7 116°, C5–C7–C8 121°, C7–C8–O9 125°, C7–C8–C10 115°, O9–C8–C10 121°, C8–C10–N11 110°, C10–N11–O12 117°, C10–N11–O13 117°, O12–N11–O13 126°